Tautomeric equilibria, calculated (gas phase, 298.15 K, from a machine-learned potential, ±0.5 kcal/mol)

tautomer A: tautomer B; ΔH (A to B) (kcal/mol); ΔG (A to B) (kcal/mol)
- C=CC=CC(=O)OC(C)=O: C=CC=CC(=O)OC(=C)O; 17.3; 18.1